# Reaction enthalpies from bond strengths (computed, isolated molecules, 298.15 K, bond dissociation enthalpies in kJ/mol, ±2 kJ/mol)

CC(C)OC(=O)CN + [H][H] (hydrogen) -> CN (methylamine) + CC(C)OC=O: ΔH -4.3 kJ/mol
  broken: C-C in CC(C)OC(=O)CN 360.1, H-H in [H][H] (hydrogen) 435.4
  formed: C-H in CN (methylamine) 387.8, C-H in CC(C)OC=O 412.0

NC(CF)CC(F)(F)F + CCl (chloromethane) -> CN (methylamine) + FCC(Cl)CC(F)(F)F: ΔH 15.6 kJ/mol
  broken: N-C in NC(CF)CC(F)(F)F 363.5, C-Cl in CCl (chloromethane) 349.7
  formed: N-C in CN (methylamine) 352.4, C-Cl in FCC(Cl)CC(F)(F)F 345.2

ClCC1COOC1 + ClCl (chlorine) -> ClCC1(Cl)COOC1 + Cl (hydrogen chloride): ΔH -118.3 kJ/mol
  broken: C-H in ClCC1COOC1 409.6, Cl-Cl in ClCl (chlorine) 242.0
  formed: C-Cl in ClCC1(Cl)COOC1 338.8, H-Cl in Cl (hydrogen chloride) 431.1

CCN1CCCCC1 + Cl (hydrogen chloride) -> ClCCN1CCCCC1 + [H][H] (hydrogen): ΔH 66.4 kJ/mol
  broken: C-H in CCN1CCCCC1 422.4, Cl-H in Cl (hydrogen chloride) 431.1
  formed: C-Cl in ClCCN1CCCCC1 351.7, H-H in [H][H] (hydrogen) 435.4

CC(=O)NCC(C)CS + OO (hydrogen peroxide) -> OCS + CC(=O)NCC(C)O: ΔH -219.5 kJ/mol
  broken: C-C in CC(=O)NCC(C)CS 354.0, O-O in OO (hydrogen peroxide) 209.5
  formed: C-O in OCS 372.7, C-O in CC(=O)NCC(C)O 410.3